One bond to hydrogen stretched or pressed: calculated positions (bohr) and forces (hartree/bohr, ±0.00018); atoms in the order of the SMILES, hydrogens last

molecule                                bond     relaxed length (bohr)  length (bohr)  force on H, away from its neighbour (hartree/bohr)  energy above the relaxed shape (hartree)
CC(C)(C)/C=C/C=C\C=C/C=O                C1–H15   2.060                  2.472          -0.0760                                             0.0191
Cc1ccc(NC(=S)N[N+](=O)[O-])cc1          C1–H15   2.062                  2.474          -0.0754                                             0.0191
N=C(O)Cc1ccc(C(F)(F)F)cc1               C4–H18   2.062                  2.473          -0.0761                                             0.0192
O=[N+]([O-])N[C@@H]1CCC[C@@H](C2CC2)C1  C10–H23  2.049                  1.884          0.0743                                              0.0056
C=C(C)/C(Cc1ccc(OC)cc1)=N/O             C1–H16   2.042                  1.798          0.1300                                              0.0140
NC[C@@H](Cl)OC(F)(F)F                   C2–H13   2.054                  1.889          0.0739                                              0.0057
CC(=O)CC[C@@H](N=O)[C@H]1CO1            C1–H12   2.058                  2.264          -0.0513                                             0.0058

# CC(C)(C)/C=C/C=C\C=C/C=O

{"atoms": ["C", "C", "C", "C", "C", "C", "C", "C", "C", "C", "C", "O", "H", "H", "H", "H", "H", "H", "H", "H", "H", "H", "H", "H", "H", "H", "H", "H"],
 "positions": [[-0.883, -6.323, -1.492], [0.682, -3.973, -2.133], [3.051, -3.922, -0.496], [1.44, -4.081, -4.925], [-0.955, -1.685, -1.746], [-0.525, 0.263, -0.179], [-2.267, 2.367, 0.021], [-2.036, 4.425, 1.517], [0.054, 4.883, 3.218], [0.362, 6.909, 4.745], [-1.401, 9.029, 4.946], [-1.039, 10.817, 6.339], [0.212, -8.031, -1.859], [-1.435, -6.317, 0.492], [-2.936, -6.416, -2.866], [2.577, -3.88, 1.508], [4.223, -2.283, -0.926], [4.175, -5.613, -0.847], [2.585, -2.446, -5.439], [2.534, -5.786, -5.303], [-0.224, -4.108, -6.14], [-2.67, -1.646, -2.882], [1.163, 0.273, 0.973], [-3.928, 2.25, -1.172], [-3.525, 5.819, 1.426], [1.523, 3.461, 3.273], [2.013, 7.046, 5.941], [-3.116, 8.963, 3.768]],
 "forces": [[-0.0523, -0.0017, -0.0362], [-0.0043, 0.0004, -0.0029], [-0.0004, -0.0016, 0.0008], [0.0009, 0.0006, -0.0007], [-0.0004, 0.001, 0.0002], [0.0002, -0.0001, 0.0001], [-0.0001, -0.0005, -0.0006], [0.0001, 0.0003, 0.0003], [0.0, 0.0007, 0.0004], [-0.0005, -0.0005, -0.0007], [-0.0005, 0.0, -0.0003], [0.0001, 0.0001, 0.0001], [-0.0033, -0.0001, -0.0024], [-0.0036, 0.0001, -0.0017], [0.063, 0.0023, 0.0425], [0.0001, 0.0001, 0.0], [-0.0002, 0.0002, -0.0002], [0.0002, -0.0001, 0.0], [-0.0002, -0.0003, 0.0003], [0.0, -0.0001, 0.0001], [-0.0002, -0.0001, 0.0003], [0.0004, -0.0003, 0.0001], [0.0, 0.0001, 0.0], [0.0, 0.0, 0.0], [0.0, 0.0, 0.0], [0.0001, -0.0002, 0.0], [0.0004, 0.0, 0.0002], [0.0004, 0.0001, 0.0002]]}

# Cc1ccc(NC(=S)N[N+](=O)[O-])cc1

{"atoms": ["C", "C", "C", "C", "C", "N", "C", "S", "N", "N", "O", "O", "C", "C", "H", "H", "H", "H", "H", "H", "H", "H", "H"],
 "positions": [[1.095, 7.449, -2.233], [0.746, 4.743, -1.45], [0.119, 2.891, -3.208], [-0.281, 0.385, -2.519], [-0.037, -0.303, 0.008], [-0.416, -2.756, 0.986], [-0.775, -4.961, -0.177], [-0.908, -5.666, -3.213], [-1.088, -7.061, 1.441], [-1.071, -7.238, 4.025], [-0.717, -5.322, 5.28], [-1.421, -9.346, 4.857], [0.595, 1.531, 1.799], [0.981, 4.015, 1.073], [-1.06, 8.663, -2.164], [1.816, 7.575, -4.155], [2.405, 8.424, -0.984], [-0.07, 3.401, -5.179], [-0.763, -1.005, -3.922], [-0.376, -2.882, 2.897], [-1.384, -8.744, 0.597], [0.784, 1.0, 3.765], [1.471, 5.406, 2.49]],
 "forces": [[-0.0566, 0.0286, 0.0023], [-0.0027, 0.0038, -0.0003], [0.0, -0.0004, -0.0004], [0.0004, -0.0002, -0.0006], [-0.0001, 0.0, 0.0005], [0.0, 0.0009, -0.0006], [-0.0001, -0.001, -0.0001], [0.0, 0.0001, 0.0], [0.0, 0.0003, -0.0002], [-0.0004, -0.0006, 0.0001], [0.0002, 0.0005, 0.0001], [0.0002, 0.0001, -0.0002], [0.0001, 0.0002, -0.0006], [0.0, 0.0, 0.0007], [0.0661, -0.0363, -0.0022], [-0.0036, 0.0018, -0.0002], [-0.0035, 0.002, 0.0006], [-0.0001, 0.0001, 0.0002], [0.0, 0.0002, 0.0001], [0.0, -0.0001, 0.0006], [0.0001, 0.0, 0.0001], [0.0002, 0.0, 0.0003], [-0.0001, 0.0, -0.0002]]}

# N=C(O)Cc1ccc(C(F)(F)F)cc1

{"atoms": ["N", "C", "O", "C", "C", "C", "C", "C", "C", "F", "F", "F", "C", "C", "H", "H", "H", "H", "H", "H", "H", "H"],
 "positions": [[1.983, -2.55, -4.815], [2.843, -0.321, -4.859], [4.296, 0.45, -6.81], [2.513, 1.792, -2.976], [0.889, 1.087, -0.764], [1.956, 0.026, 1.399], [0.451, -0.694, 3.424], [-2.151, -0.359, 3.291], [-3.773, -1.056, 5.506], [-6.107, -1.718, 4.796], [-2.805, -2.988, 6.814], [-4.022, 0.875, 7.128], [-3.246, 0.697, 1.149], [-1.724, 1.411, -0.866], [0.932, -2.848, -3.239], [4.431, -0.979, -7.934], [4.393, 2.367, -2.355], [1.558, 3.723, -4.191], [3.98, -0.243, 1.497], [1.289, -1.518, 5.092], [-5.27, 0.948, 1.053], [-2.574, 2.222, -2.538]],
 "forces": [[-0.0001, -0.0006, 0.0009], [-0.0014, 0.0054, -0.0023], [0.0004, -0.0006, -0.0004], [-0.0256, 0.0495, -0.0313], [-0.0023, 0.003, -0.0022], [0.0008, 0.0005, -0.0009], [-0.0007, -0.0002, 0.0004], [0.0003, 0.0001, -0.0003], [-0.0008, 0.0, 0.0001], [0.0003, 0.0001, 0.0], [0.0002, -0.0003, 0.0002], [0.0001, 0.0002, 0.0], [0.0, -0.0002, -0.0001], [-0.0002, -0.0007, 0.0009], [-0.0003, 0.0, 0.0], [0.0001, -0.0001, 0.0003], [-0.0015, 0.003, -0.0019], [0.0298, -0.0594, 0.037], [0.0003, 0.0, 0.0001], [0.0001, 0.0, -0.0001], [0.0002, 0.0, 0.0], [0.0002, 0.0003, -0.0002]]}

# O=[N+]([O-])N[C@@H]1CCC[C@@H](C2CC2)C1

{"atoms": ["O", "N", "O", "N", "C", "C", "C", "C", "C", "C", "C", "C", "C", "H", "H", "H", "H", "H", "H", "H", "H", "H", "H", "H", "H", "H", "H", "H", "H"],
 "positions": [[-7.647, 0.919, -3.171], [-6.738, 0.33, -1.13], [-7.904, -0.134, 0.802], [-4.145, 0.271, -1.011], [-2.979, -1.255, 0.993], [-2.698, 0.278, 3.422], [-0.823, 2.44, 3.111], [1.738, 1.481, 2.202], [1.495, 0.023, -0.275], [4.004, -0.972, -1.172], [4.441, -1.378, -3.945], [5.757, 0.751, -2.587], [-0.407, -2.134, 0.028], [-3.491, 0.049, -2.789], [-4.191, -2.887, 1.346], [-2.033, -1.013, 4.892], [-4.544, 0.97, 4.006], [-1.569, 3.796, 1.746], [-0.62, 3.443, 4.9], [3.057, 3.046, 1.951], [2.555, 0.226, 3.632], [0.794, 1.337, -1.718], [4.818, -2.214, -0.013], [2.919, -0.885, -5.217], [5.565, -2.975, -4.535], [7.761, 0.585, -2.26], [5.1, 2.649, -2.954], [-0.624, -3.159, -1.752], [0.34, -3.484, 1.403]],
 "forces": [[0.0005, -0.0003, 0.001], [-0.0013, 0.0002, -0.0003], [0.0006, 0.0001, -0.0007], [0.0004, -0.0004, 0.0001], [-0.0001, 0.0003, 0.0005], [-0.0001, -0.0004, -0.0005], [0.0003, 0.0001, 0.0005], [-0.0001, 0.0003, -0.0001], [-0.0009, 0.0007, -0.0012], [-0.0305, 0.0473, -0.0439], [-0.0001, 0.0006, -0.0007], [-0.0014, 0.0, -0.0006], [0.0001, 0.0001, 0.0002], [0.0, 0.0001, 0.0], [0.0, 0.0, -0.0001], [0.0, 0.0, 0.0], [-0.0001, 0.0, 0.0], [0.0, 0.0001, -0.0002], [0.0, -0.0001, -0.0001], [0.0, -0.0002, 0.0001], [0.0, 0.0, 0.0001], [-0.0002, 0.0001, 0.0002], [0.0323, -0.0489, 0.0456], [0.0004, 0.0, 0.0001], [-0.0002, 0.0001, 0.0003], [0.0005, -0.0002, 0.0001], [0.0001, 0.0001, -0.0002], [0.0001, 0.0, -0.0001], [-0.0001, 0.0001, -0.0001]]}

# C=C(C)/C(Cc1ccc(OC)cc1)=N/O

{"atoms": ["C", "C", "C", "C", "C", "C", "C", "C", "C", "O", "C", "C", "C", "N", "O", "H", "H", "H", "H", "H", "H", "H", "H", "H", "H", "H", "H", "H", "H", "H"],
 "positions": [[-4.555, -1.327, -2.647], [-2.865, -3.054, -3.402], [-3.6, -5.757, -3.84], [-0.195, -2.362, -3.785], [0.694, 0.321, -3.481], [1.062, 1.056, -0.746], [2.361, -0.528, 0.923], [2.717, 0.152, 3.422], [1.778, 2.45, 4.318], [2.209, 2.939, 6.806], [1.293, 5.261, 7.751], [0.491, 4.054, 2.686], [0.145, 3.333, 0.171], [1.271, -4.216, -4.361], [3.795, -3.452, -4.638], [-6.273, -1.791, -2.389], [-4.045, 0.612, -2.271], [-3.175, -6.331, -5.77], [-2.541, -7.012, -2.601], [-5.611, -6.006, -3.491], [2.461, 0.537, -4.51], [-0.684, 1.58, -4.347], [3.099, -2.313, 0.249], [3.714, -1.068, 4.719], [1.802, 5.306, 9.736], [2.167, 6.86, 6.781], [-0.757, 5.39, 7.566], [-0.259, 5.84, 3.325], [-0.869, 4.592, -1.083], [4.601, -5.002, -5.123]],
 "forces": [[0.1201, 0.0327, -0.0182], [0.0029, 0.002, 0.0001], [-0.0008, 0.0002, -0.0001], [0.0006, -0.0015, -0.0005], [0.0, 0.0, 0.0002], [-0.0002, 0.0001, -0.0007], [0.0004, -0.0005, 0.0008], [-0.0002, -0.0002, -0.0008], [0.0003, -0.0003, 0.0005], [0.0001, 0.0001, -0.0001], [0.0, 0.0004, -0.0003], [-0.0006, 0.0005, -0.0006], [0.0002, 0.0002, 0.0008], [-0.0003, 0.0008, 0.0001], [0.0, -0.0002, 0.0], [-0.1242, -0.0337, 0.0187], [0.0017, -0.0004, -0.0005], [0.0, 0.0001, 0.0001], [-0.0001, 0.0, 0.0001], [0.0001, -0.0002, 0.0], [0.0002, -0.0001, 0.0], [-0.0002, 0.0002, -0.0001], [-0.0001, 0.0003, 0.0001], [0.0001, -0.0001, 0.0001], [0.0001, 0.0, 0.0003], [-0.0001, -0.0002, 0.0001], [0.0, -0.0001, 0.0], [0.0002, -0.0003, 0.0], [-0.0002, 0.0001, -0.0002], [-0.0001, 0.0001, 0.0001]]}

# NC[C@@H](Cl)OC(F)(F)F

{"atoms": ["N", "C", "C", "Cl", "O", "C", "F", "F", "F", "H", "H", "H", "H", "H"],
 "positions": [[-3.818, 0.519, -0.823], [-1.612, 2.007, -1.444], [0.882, 0.672, -0.962], [3.439, 2.629, -1.945], [1.042, 0.193, 1.665], [2.215, -1.964, 2.351], [4.563, -2.119, 1.475], [2.268, -2.046, 4.836], [0.982, -4.006, 1.509], [-3.783, -0.022, 1.008], [-3.927, -1.057, -1.896], [-1.616, 3.74, -0.332], [-1.665, 2.497, -3.268], [1.037, -1.086, -2.015]],
 "forces": [[-0.0005, -0.0004, 0.0015], [0.0031, -0.0175, 0.068], [-0.0002, -0.0007, 0.0019], [-0.0001, 0.0001, -0.0001], [0.0003, 0.0, -0.0002], [-0.0005, 0.0, -0.0005], [0.0003, 0.0, 0.0], [0.0, -0.0001, 0.0004], [0.0001, 0.0, 0.0001], [-0.0002, -0.0001, -0.0006], [0.0, -0.0001, 0.0], [0.0001, -0.0006, 0.001], [-0.0025, 0.019, -0.0714], [0.0, 0.0002, -0.0001]]}

# CC(=O)CC[C@@H](N=O)[C@H]1CO1

{"atoms": ["C", "C", "O", "C", "C", "C", "N", "O", "C", "C", "O", "H", "H", "H", "H", "H", "H", "H", "H", "H", "H", "H"],
 "positions": [[1.881, -3.827, -5.035], [1.688, -2.965, -2.333], [3.54, -2.654, -1.02], [-0.957, -2.509, -1.334], [-1.004, -1.14, 1.187], [-0.047, 1.59, 1.048], [-1.943, 3.062, -0.4], [-1.451, 3.177, -2.632], [0.233, 2.663, 3.667], [-0.838, 5.087, 4.447], [-1.99, 2.751, 5.179], [0.447, -5.534, -5.432], [1.333, -2.271, -6.271], [3.806, -4.397, -5.455], [-1.848, -4.364, -1.146], [-2.042, -1.516, -2.78], [0.205, -2.136, 2.526], [-2.912, -1.118, 1.965], [1.753, 1.671, 0.048], [1.889, 1.972, 4.658], [-1.922, 6.181, 3.105], [0.047, 6.121, 5.973]],
 "forces": [[-0.0285, -0.0346, -0.0077], [-0.0018, -0.0015, 0.0007], [-0.0001, -0.0001, -0.001], [0.0004, 0.0002, -0.0001], [0.0001, 0.0, -0.0001], [-0.0004, -0.0004, 0.0006], [0.0001, 0.0, 0.0], [-0.0001, 0.0001, -0.0003], [-0.0001, 0.0006, -0.0003], [0.0005, -0.0003, 0.0004], [-0.0003, -0.0001, 0.0], [0.0325, 0.0387, 0.0089], [-0.0013, -0.0013, -0.0004], [-0.001, -0.0015, -0.0004], [0.0, 0.0001, 0.0], [-0.0002, 0.0, 0.0], [-0.0001, 0.0001, -0.0001], [0.0002, 0.0, 0.0], [0.0003, 0.0, -0.0001], [0.0003, -0.0001, 0.0001], [-0.0003, 0.0001, -0.0003], [0.0, 0.0001, 0.0]]}